## Bond strengths of Oc1cc2ccccc2o1 (calculated, gas phase, 298.15 K, ±2 kJ/mol)

bond	radicals formed	bond dissociation enthalpy (kJ/mol)
C-H	Oc1[c]c2ccccc2o1 + [H] (hydrogen atom)	509.8
C-O	[OH] (hydroxyl radical) + [c]1cc2ccccc2o1	499.9
C-H	Oc1cc2ccc[c]c2o1 + [H] (hydrogen atom)	480.8
C-H	Oc1cc2[c]cccc2o1 + [H] (hydrogen atom)	474.9
C-H	Oc1cc2cc[c]cc2o1 + [H] (hydrogen atom)	474.1
C-H	Oc1cc2c[c]ccc2o1 + [H] (hydrogen atom)	473.1
O-H	[O]c1cc2ccccc2o1 + [H] (hydrogen atom)	285.9